Computed bonds broken and formed (isolated molecules, 298.15 K, bond dissociation enthalpies in kcal/mol, ±0.5 kcal/mol)

CC(=O)CC(CC=O)P(C)C + S (hydrogen sulfide) -> O=CCS + CC(=O)CCP(C)C: ΔH 5.2 kcal/mol
  broken: C-C in CC(=O)CC(CC=O)P(C)C 77.2, S-H in S (hydrogen sulfide) 90.9
  formed: C-S in O=CCS 67.1, C-H in CC(=O)CCP(C)C 95.8